Calculated enthalpies of isomers (isolated molecules, 298.15 K)

C11H23N3OS (±3 kJ/mol):

| isomer | relative enthalpy (kJ/mol) |
| --- | --- |
| CC(=O)N[C@@H]1CCC[C@](C)(S)[C@@H]1CNCN | 0 |
| CN(CO)[C@@H]1C[C@H](NN)CC[C@@H]2SCC[C@H]21 | 203 |
| CC(C)(C)[C@@H]1CSCC[C@@H](/C=N\O)[C@H]1NN | 322 |

C13H17N5O2SSi (±4 kJ/mol):

| isomer | relative enthalpy (kJ/mol) |
| --- | --- |
| C[Si](C)(C)c1ccccc1S(=O)(=O)NCc1cnn(C#N)n1 | 0 |
| CCOc1nnnn1C#Cc1csnc1C(=O)C[Si](C)(C)C | 144 |

C13H11N3 (±3 kJ/mol):

| isomer | relative enthalpy (kJ/mol) |
| --- | --- |
| N#CCc1ccnc(Cc2ccccc2)n1 | 0 |
| C=C(C)c1cc(-c2ccc(C#N)cc2)n[nH]1 | 63 |
| C=C(C)c1cc(-c2ccc(C#N)cc2)[nH]n1 | 69 |
| CC#Cc1ccnc(-c2ccc(N)cc2)n1 | 107 |
| N#Cc1ccc(-c2cc(C3CC3)n[nH]2)cc1 | 113 |
| C#CCc1nccc(-c2ccc(N)cc2)n1 | 128 |

C11H11N (±0.9 kJ/mol):

| isomer | relative enthalpy (kJ/mol) |
| --- | --- |
| C#CC[C@@H]1C[C@H]1c1ccncc1 | 0 |
| C#CC[C@@H]1C[C@@H]1c1ccncc1 | 4 |

C5H6ClNO (±1.5 kJ/mol):

| isomer | relative enthalpy (kJ/mol) |
| --- | --- |
| OCc1c[nH]c(Cl)c1 | 0 |
| C#C[C@@]1(Cl)CNOC1 | 309 |

CH2BrNO3 (±1.2 kJ/mol):

| isomer | relative enthalpy (kJ/mol) |
| --- | --- |
| O=C(O)N(O)Br | 0 |
| O=[N+]([O-])OCBr | 207 |

C12H15F (±1 kJ/mol):

| isomer | relative enthalpy (kJ/mol) |
| --- | --- |
| F[C@H]1CC[C@@H](c2ccccc2)CC1 | 0 |
| F[C@H]1CC[C@H](c2ccccc2)CC1 | 0 |

C3H9BN2O4S2 (±0.9 kJ/mol):

| isomer | relative enthalpy (kJ/mol) |
| --- | --- |
| CS[C@@]1(S(N)(=O)=O)N[C@H]1B(O)O | 0 |
| CS[C@@]1(S(N)(=O)=O)N[C@@H]1B(O)O | 5 |